Bond dissociation enthalpies (computed, isolated molecules, 298.15 K, ±0.019 eV)

**NCCBS**

bond	radicals formed	bond dissociation enthalpy (eV)
C-C	[CH2]N + [CH2]BS	3.210
C-N	amino radical ([NH2]) + [CH2]CBS	3.663
S-H	NCCB[S] + hydrogen atom ([H])	3.672
C-H	NC[CH]BS + hydrogen atom ([H])	3.950
C-H	N[CH]CBS + hydrogen atom ([H])	3.955
N-H	[NH]CCBS + hydrogen atom ([H])	4.363
C-B	[CH2]CN + [BH]S	4.363
B-H	NCC[B]S + hydrogen atom ([H])	4.487
B-S	[BH]CCN + sulfanyl radical ([SH])	4.818

**FCC1C=CCC=C1**

bond	radicals formed	bond dissociation enthalpy (eV)
C-C	[CH2]F + [CH]1C=CCC=C1	2.915
C-H	FC[C]1C=CCC=C1 + hydrogen atom ([H])	3.270
C-H	FCC1C=C[CH]C=C1 + hydrogen atom ([H])	3.296
C-H	F[CH]C1C=CCC=C1 + hydrogen atom ([H])	4.338
C-H	FCC1C=[C]CC=C1 + hydrogen atom ([H])	4.762
C-H	FCC1[C]=CCC=C1 + hydrogen atom ([H])	4.770
C-F	fluorine atom ([F]) + [CH2]C1C=CCC=C1	4.934